Bonds broken and formed (computed, isolated molecules, 298.15 K, bond dissociation enthalpies in kJ/mol, from a machine-learned potential, ±2 kJ/mol)

CSC1CCCCC1N + ClCl (chlorine) → CSC1(Cl)CCCCC1N + Cl (hydrogen chloride); broken C-H in CSC1CCCCC1N 392, Cl-Cl in ClCl (chlorine) 242; formed C-Cl in CSC1(Cl)CCCCC1N 332, H-Cl in Cl (hydrogen chloride) 431; ΔH 634 - 763 = -129 kJ/mol

CSC1CCCCC1O + Br (hydrogen bromide) → CSC1CC(Br)CCC1O + [H][H] (hydrogen); broken C-H in CSC1CCCCC1O 415, Br-H in Br (hydrogen bromide) 365; formed C-Br in CSC1CC(Br)CCC1O 302, H-H in [H][H] (hydrogen) 435; ΔH 780 - 737 = 43 kJ/mol